Computed enthalpies of isomers (isolated molecules, 298.15 K)

C7H11ClO3 (±0.5 kcal/mol):

isomer: ΔH relative to the lowest isomer listed (kcal/mol)
- CC(=O)CC[C@@H](Cl)CC(=O)O: 0.0
- C[C@@H]1C[C@](Cl)(C(=O)O)C[C@@H]1O: 3.1
- CC(=O)O[C@@H]1CCC[C@@H](Cl)O1: 8.4
- COC(=O)[C@@H]1CCC[C@@H](Cl)O1: 17.5
- COC(=O)[C@@H]1OCCC[C@H]1Cl: 20.9
- O=C(OCCCl)OCC1CC1: 33.4
- COCC(=O)CCC(=O)CCl: 36.1
- CC(=O)[C@@]1(OCCl)CCOC1: 40.1

C4H8BrN3O2 (±0.5 kcal/mol):

- NC(=O)CNC(=O)NCBr: 0.0
- NC(=O)[C@@H](N)C(=O)NCBr: 1.3
- NC(=O)CNC(=O)[C@@H](N)Br: 3.6
- O=[N+]([O-])N1CCN(Br)CC1: 127.0

C11H11BrO2 (±0.2 kcal/mol):

- O=C1O[C@@H](Br)C[C@@H]1Cc1ccccc1: 0.0
- O=C1O[C@@H](Br)C[C@H]1Cc1ccccc1: 1.2

C13H15ClN2O4 (±0.3 kcal/mol):

- O=COC(=O)[C@@H]1CCO[C@@H](N[C@H](Cl)c2ccccc2)N1: 0.0
- O=COC(=O)[C@@H]1CCO[C@@H](N[C@@H](Cl)c2ccccc2)N1: 0.8
- O=COC(=O)[C@@H]1CCO[C@H](N[C@@H](Cl)c2ccccc2)N1: 0.9
- O=COC(=O)[C@@H]1CCO[C@H](N[C@H](Cl)c2ccccc2)N1: 1.0